## Bond dissociation enthalpies, calculated (isolated molecules, 298.15 K, from a machine-learned potential, ±2 kJ/mol)

### CC(C)(C)C1CC([N+](=O)[O-])C(=O)O1

bond: radicals formed; bond dissociation enthalpy (kJ/mol)
C-C: [CH3] (methyl radical) + C[C](C)C1CC([N+](=O)[O-])C(=O)O1; 368.1
C-C: C[C](C)C (tert-butyl radical) + O=C1O[CH]CC1[N+](=O)[O-]; 369.9
C-H: [CH2]C(C)(C)C1CC([N+](=O)[O-])C(=O)O1 + [H] (hydrogen atom); 425.7
C-H: CC(C)(C)[C]1CC([N+](=O)[O-])C(=O)O1 + [H] (hydrogen atom); 405.0
C-H: CC(C)(C)C1[CH]C([N+](=O)[O-])C(=O)O1 + [H] (hydrogen atom); 414.3
C-H: CC(C)(C)C1C[C]([N+](=O)[O-])C(=O)O1 + [H] (hydrogen atom); 403.6
C-N: CC(C)(C)C1C[CH]C(=O)O1 + O=[N+][O-]; 213.5

### CC(=O)C[Si](C)(C)C1(C)CCCCS1

C-C: [CH3] (methyl radical) + CC1([Si](C)(C)C[C]=O)CCCCS1; 352.6
C-C: C[C]=O (acetyl radical) + [CH2][Si](C)(C)C1(C)CCCCS1; 353.5
C-Si: [CH2]C(C)=O + C[Si](C)C1(C)CCCCS1; 368.4
C-Si: CC(=O)C[Si](C)C1(C)CCCCS1 + [CH3] (methyl radical); 385.7
C-Si: CC(=O)C[Si](C)C + C[C]1CCCCS1; 335.9
C-C: CC(=O)C[Si](C)(C)[C]1CCCCS1 + [CH3] (methyl radical); 321.6
C-H: [CH2]C(=O)C[Si](C)(C)C1(C)CCCCS1 + [H] (hydrogen atom); 403.9
C-H: CC(=O)[CH][Si](C)(C)C1(C)CCCCS1 + [H] (hydrogen atom); 396.5
C-H: [CH2][Si](C)(CC(C)=O)C1(C)CCCCS1 + [H] (hydrogen atom); 424.6
C-H: [CH2]C1([Si](C)(C)CC(C)=O)CCCCS1 + [H] (hydrogen atom); 408.9
C-H: CC(=O)C[Si](C)(C)C1(C)[CH]CCCS1 + [H] (hydrogen atom); 411.5
C-H: CC(=O)C[Si](C)(C)C1(C)C[CH]CCS1 + [H] (hydrogen atom); 412.9
C-H: CC(=O)C[Si](C)(C)C1(C)CC[CH]CS1 + [H] (hydrogen atom); 410.7
C-H: CC(=O)C[Si](C)(C)C1(C)CCC[CH]S1 + [H] (hydrogen atom); 389.6

### Nc1ncc([N+](=O)[O-])cn1

C-N: [NH2] (amino radical) + O=[N+]([O-])c1cn[c]nc1; 483.1
N-H: [NH]c1ncc([N+](=O)[O-])cn1 + [H] (hydrogen atom); 451.7
C-H: Nc1n[c]c([N+](=O)[O-])cn1 + [H] (hydrogen atom); 455.3
C-N: Nc1nc[c]cn1 + O=[N+][O-]; 313.5

### CCCOC(=O)NCS(C)(=O)=O

C-C: [CH3] (methyl radical) + [CH2]COC(=O)NCS(C)(=O)=O; 379.9
C-C: [CH2]C (ethyl radical) + [CH2]OC(=O)NCS(C)(=O)=O; 375.8
C-O: [CH2]CC + CS(=O)(=O)CNC([O])=O; 385.0
C-O: CCC[O] + CS(=O)(=O)CN[C]=O; 423.5
C-N: CCCO[C]=O + CS(=O)(=O)C[NH]; 429.4
C-N: CCCOC([NH])=O + [CH2]S(C)(=O)=O; 415.9
C-S: [CH2]NC(=O)OCCC + C[S](=O)=O; 277.6
C-S: CCCOC(=O)NC[S](=O)=O + [CH3] (methyl radical); 300.6
C-H: [CH2]CCOC(=O)NCS(C)(=O)=O + [H] (hydrogen atom); 425.0
C-H: C[CH]COC(=O)NCS(C)(=O)=O + [H] (hydrogen atom); 415.3
C-H: CC[CH]OC(=O)NCS(C)(=O)=O + [H] (hydrogen atom); 411.9
N-H: CCCOC(=O)[N]CS(C)(=O)=O + [H] (hydrogen atom); 459.5
C-H: CCCOC(=O)N[CH]S(C)(=O)=O + [H] (hydrogen atom); 391.5
C-H: [CH2]S(=O)(=O)CNC(=O)OCCC + [H] (hydrogen atom); 436.1

### O=C(O)CCCC1CC1

C-O: O=[C]CCCC1CC1 + [OH] (hydroxyl radical); 458.2
C-C: O=[C]O + [CH2]CCC1CC1; 390.8
C-C: [CH2]C(=O)O + [CH2]CC1CC1; 361.2
C-C: [CH2]CC(=O)O + [CH2]C1CC1; 363.3
C-C: [CH2]CCC(=O)O + [CH]1CC1; 412.8
O-H: [O]C(=O)CCCC1CC1 + [H] (hydrogen atom); 457.9
C-H: O=C(O)[CH]CCC1CC1 + [H] (hydrogen atom); 392.5
C-H: O=C(O)C[CH]CC1CC1 + [H] (hydrogen atom); 418.3
C-H: O=C(O)CC[CH]C1CC1 + [H] (hydrogen atom); 407.1
C-H: O=C(O)CCC[C]1CC1 + [H] (hydrogen atom); 444.7
C-H: O=C(O)CCCC1[CH]C1 + [H] (hydrogen atom); 455.5

### FC(F)(F)c1ccc(CO[SiH3])cc1

C-F: [F] (fluorine atom) + F[C](F)c1ccc(CO[SiH3])cc1; 498.8
C-C: F[C](F)F + [SiH3]OCc1cc[c]cc1; 463.6
C-C: FC(F)(F)c1cc[c]cc1 + [CH2]O[SiH3]; 419.1
C-O: [CH2]c1ccc(C(F)(F)F)cc1 + [O][SiH3]; 348.1
O-Si: [O]Cc1ccc(C(F)(F)F)cc1 + [SiH3]; 468.9
C-H: FC(F)(F)c1[c]cc(CO[SiH3])cc1 + [H] (hydrogen atom); 477.3
C-H: FC(F)(F)c1c[c]c(CO[SiH3])cc1 + [H] (hydrogen atom); 475.3
C-H: FC(F)(F)c1ccc([CH]O[SiH3])cc1 + [H] (hydrogen atom); 346.9
Si-H: FC(F)(F)c1ccc(CO[SiH2])cc1 + [H] (hydrogen atom); 388.8